A distorted molecule, calculated positions (Å), displacements from the relaxed shape (Å), forces (eV/Å, ±0.009) and work on the way back, half of force times distance (eV). Atoms in the order of the SMILES, hydrogens last

# C=C/C=C/CC1CCC1

C1: at (3.395, -1.979, -1.956); moved by (0.020, 0.030, 0.008); force (-0.237, -1.043, -0.757); work (0.021)
C2: at (2.136, -1.534, -2.031); moved by (0.020, 0.027, 0.016); force (-0.529, -0.610, -0.679); work (0.019)
C3: at (1.602, -0.444, -1.239); moved by (0.005, 0.008, 0.025); force (-0.304, -0.180, -0.269); work (0.005)
C4: at (0.322, -0.037, -1.352); moved by (-0.015, -0.031, 0.007); force (1.471, 1.353, 1.153); work (0.028)
C5: at (-0.222, 1.123, -0.568); moved by (0.015, 0.013, -0.019); force (-1.270, -1.489, 0.755); work (0.026)
C6: at (-1.313, 0.622, 0.452); moved by (0.024, -0.005, 0.071); force (-1.294, -0.009, -3.857); work (0.152)
C7: at (-0.951, -0.265, 1.595); moved by (0.005, 0.007, 0.017); force (1.268, -1.468, 0.674); work (-0.004)
C8: at (-1.995, 0.437, 2.451); moved by (0.030, -0.032, 0.039); force (-1.601, 0.706, -1.564); work (0.066)
C9: at (-1.935, 1.613, 1.399); moved by (0.018, -0.010, 0.010); force (-1.454, 0.803, 0.421); work (0.015)
H10: at (4.088, -1.562, -1.259); moved by (0.002, -0.009, 0.029); force (0.405, 0.190, 0.234); work (-0.003)
H11: at (3.708, -2.840, -2.580); moved by (-0.010, -0.003, -0.014); force (-0.093, 0.783, 0.545); work (0.005)
H12: at (1.437, -2.031, -2.745); moved by (0.013, 0.005, -0.012); force (0.558, 0.485, 0.616); work (-0.001)
H13: at (2.312, 0.032, -0.562); moved by (0.029, 0.003, 0.012); force (-0.325, 0.071, -0.015); work (0.005)
H14: at (-0.320, -0.484, -2.050); moved by (0.017, 0.019, 0.002); force (-0.770, -0.735, -0.834); work (0.014)
H15: at (0.536, 1.549, 0.045); moved by (-0.016, -0.031, 0.001); force (0.905, 0.543, 0.299); work (0.016)
H16: at (-0.626, 1.884, -1.233); moved by (0.020, 0.005, -0.022); force (-0.177, 0.065, 0.054); work (0.002)
H17: at (-2.160, 0.131, -0.177); moved by (-0.028, -0.018, 0.020); force (1.246, 0.650, 1.001); work (0.013)
H18: at (-1.053, -1.365, 1.454); moved by (-0.010, -0.016, -0.008); force (0.261, 0.793, 0.152); work (0.008)
H19: at (0.079, -0.011, 1.925); moved by (0.028, 0.022, 0.000); force (-0.507, -0.335, 0.002); work (0.011)
H20: at (-2.995, -0.036, 2.375); moved by (-0.010, 0.006, 0.014); force (0.651, 0.079, 0.109); work (0.002)
H21: at (-1.813, 0.719, 3.444); moved by (-0.016, 0.026, -0.007); force (0.440, 0.057, 1.363); work (0.008)
H22: at (-2.889, 2.154, 1.095); moved by (-0.013, 0.025, -0.017); force (1.110, -0.831, 0.380); work (0.021)
H23: at (-1.221, 2.376, 1.686); moved by (-0.007, 0.009, -0.003); force (0.243, 0.122, 0.216); work (0.001)

Sum of the work: 0.429 eV. Energy above the relaxed shape: 0.438 eV